# Deprotonation enthalpies of C#Cn1nnc2c1SC2 (calculated, gas phase, 298.15 K, from a machine-learned potential, ±0.02 eV)

ion formed: atom | deprotonation enthalpy (eV)
- [C-]#Cn1nnc2c1SC2: C | 15.535